## Interaction energies (computed, isolated molecules, molecules kept rigid in the shapes that they have in contact, zero with the same shapes far apart, ±0.004 eV)

### OC=O and NC(N)=O, H···N

distance (Å): energy (eV)
1.44: -0.222
1.64: -0.505
1.84: -0.567
2.04: -0.533
2.24: -0.464
2.54: -0.352
2.84: -0.259
3.34: -0.155
3.84: -0.096
4.84: -0.043
5.84: -0.022
7.84: -0.008

### CS(C)(=O)=O and C1=CCC=C1, S···C

3.73: -0.104
3.93: -0.207
4.13: -0.230
4.33: -0.217
4.53: -0.191
4.83: -0.147
5.13: -0.110
5.63: -0.068
6.13: -0.044
7.13: -0.020
8.13: -0.011
10.13: -0.004

### C#CCCS and CNC(C)=O, S···O

3.11: -0.210
3.31: -0.288
3.51: -0.306
3.71: -0.295
3.91: -0.269
4.21: -0.223
4.51: -0.179
5.01: -0.120
5.51: -0.081
6.51: -0.039
7.51: -0.022
9.51: -0.008

### CC#CCCC and CC(=O)O, C···H

1.80: -0.144
2.00: -0.295
2.20: -0.329
2.40: -0.310
2.60: -0.271
2.90: -0.208
3.20: -0.154
3.70: -0.092
4.20: -0.055
5.20: -0.022
6.20: -0.010
8.20: -0.003

### CCC(=S)OC and CO, S···H

2.02: -0.128
2.22: -0.230
2.42: -0.253
2.62: -0.240
2.82: -0.212
3.12: -0.165
3.42: -0.123
3.92: -0.075
4.42: -0.046
5.42: -0.020
6.42: -0.010
8.42: -0.003

### CC#CCCO and C, O···C

3.04: -0.039
3.24: -0.072
3.44: -0.080
3.64: -0.076
3.84: -0.068
4.14: -0.055
4.44: -0.044
4.94: -0.030
5.44: -0.021
6.44: -0.009
7.44: -0.004
9.44: -0.001